## Computed reaction thermochemistry (isolated molecules, 298.15 K, ±3 kJ/mol)

| reaction | type | heat of reaction (kJ/mol) | ΔG (kJ/mol) |
| --- | --- | --- | --- |
| COCC=CN(C)CF + C = CC=CN(C)CF + COC | exchange of groups with methane | 22.8 | 16.0 |
| COCC=CN(C)CF + O = COCC(O)CN(C)CF | addition of water to the C=C bond | -29.3 | 18.9 |